Conformers (computed, isolated molecules, atoms numbered as in the SMILES, hydrogens last, ±0.4 kJ/mol)

O/N=C/c1nnon1:

{"conformer": "1", "shape": "H9-O1-N2-C3 180°; N2-C3-C4-N5 -1°", "relative_energy_kj_per_mol": 0.00}
{"conformer": "2", "shape": "H9-O1-N2-C3 -180°; N2-C3-C4-N5 -179°", "relative_energy_kj_per_mol": 4.13}

O/N=C\c1nnon1:

{"conformer": "1", "shape": "H9-O1-N2-C3 -180°; N2-C3-C4-N5 180°", "relative_energy_kj_per_mol": 0.00}
{"conformer": "2", "shape": "H9-O1-N2-C3 180°; N2-C3-C4-N5 -1°", "relative_energy_kj_per_mol": 3.26}
{"conformer": "3", "shape": "H9-O1-N2-C3 0°; N2-C3-C4-N5 180°; hydrogen bond O1-H···N8 1.89 Å", "relative_energy_kj_per_mol": 7.44}

O/N=C\c1nnsn1:

{"conformer": "1", "shape": "H9-O1-N2-C3 0°; N2-C3-C4-N5 180°; hydrogen bond O1-H···N8 1.85 Å", "relative_energy_kj_per_mol": 0.00}
{"conformer": "2", "shape": "H9-O1-N2-C3 -180°; N2-C3-C4-N5 -179°", "relative_energy_kj_per_mol": 0.33}
{"conformer": "3", "shape": "H9-O1-N2-C3 -180°; N2-C3-C4-N5 0°", "relative_energy_kj_per_mol": 4.51}